**Conformers, computed (isolated molecules, atoms numbered as in the SMILES, hydrogens last, ±0.004 eV)**

**CONC[C@@]1(C(C)C)C[C@H](S)[C@@H](C(C)=O)S[C@@](C)(C(F)(F)F)S1**

conformer  shape                                                                                         energy above the lowest (eV)
1          C1-O2-N3-C4 108°; O2-N3-C4-C5 -164°; N3-C4-C5-C6 -59°; C4-C5-C6-C7 -50°; C9-C10-S11-H40 171°  0.000
2          C1-O2-N3-C4 -112°; O2-N3-C4-C5 175°; N3-C4-C5-C6 -80°; C4-C5-C6-C7 64°; C9-C10-S11-H40 152°   0.012
3          C1-O2-N3-C4 -163°; O2-N3-C4-C5 85°; N3-C4-C5-C6 174°; C4-C5-C6-C7 66°; C9-C10-S11-H40 -46°    0.018
4          C1-O2-N3-C4 151°; O2-N3-C4-C5 -78°; N3-C4-C5-C6 -45°; C4-C5-C6-C7 176°; C9-C10-S11-H40 86°    0.073
5          C1-O2-N3-C4 129°; O2-N3-C4-C5 71°; N3-C4-C5-C6 -160°; C4-C5-C6-C7 78°; C9-C10-S11-H40 -44°    0.082

**CONC[C@@]1(C(C)C)C[C@H](S)[C@@H](C(C)=O)S[C@](C)(C(F)(F)F)S1**

conformer  shape                                                                                        energy above the lowest (eV)
1          C1-O2-N3-C4 123°; O2-N3-C4-C5 171°; N3-C4-C5-C6 51°; C4-C5-C6-C7 45°; C9-C10-S11-H40 164°    0.000
2          C1-O2-N3-C4 148°; O2-N3-C4-C5 -90°; N3-C4-C5-C6 -60°; C4-C5-C6-C7 -40°; C9-C10-S11-H40 -61°  0.119
3          C1-O2-N3-C4 -119°; O2-N3-C4-C5 -88°; N3-C4-C5-C6 67°; C4-C5-C6-C7 53°; C9-C10-S11-H40 152°   0.123
4          C1-O2-N3-C4 -151°; O2-N3-C4-C5 99°; N3-C4-C5-C6 -58°; C4-C5-C6-C7 177°; C9-C10-S11-H40 172°  0.214
5          C1-O2-N3-C4 146°; O2-N3-C4-C5 -82°; N3-C4-C5-C6 -50°; C4-C5-C6-C7 176°; C9-C10-S11-H40 90°   0.257

**COCCOCOCN**

conformer  shape                                                                                    energy above the lowest (eV)
1          C1-O2-C3-C4 177°; O2-C3-C4-O5 -70°; C3-C4-O5-C6 95°; C4-O5-C6-O7 71°; O5-C6-O7-C8 67°    0.000
2          C1-O2-C3-C4 -165°; O2-C3-C4-O5 83°; C3-C4-O5-C6 -59°; C4-O5-C6-O7 88°; O5-C6-O7-C8 69°   0.059
3          C1-O2-C3-C4 -78°; O2-C3-C4-O5 -169°; C3-C4-O5-C6 -95°; C4-O5-C6-O7 69°; O5-C6-O7-C8 70°  0.088
4          C1-O2-C3-C4 74°; O2-C3-C4-O5 -82°; C3-C4-O5-C6 173°; C4-O5-C6-O7 178°; O5-C6-O7-C8 64°   0.099
5          C1-O2-C3-C4 177°; O2-C3-C4-O5 -71°; C3-C4-O5-C6 93°; C4-O5-C6-O7 179°; O5-C6-O7-C8 72°   0.107

**CCOc1ncc(/N=N/c2n[nH]nc2/C=N/O)s1**

conformer  shape                                                                                         energy above the lowest (eV)
1          C1-C2-O3-C4 82°; C2-O3-C4-N5 2°; C6-C7-N8-N9 -179°; N8-N9-C10-N11 -175°; N13-C14-C15-N16 6°   0.000
2          C1-C2-O3-C4 -180°; C2-O3-C4-N5 0°; C6-C7-N8-N9 180°; N8-N9-C10-N11 -1°; N13-C14-C15-N16 1°    0.023
3          C1-C2-O3-C4 81°; C2-O3-C4-N5 2°; C6-C7-N8-N9 -179°; N8-N9-C10-N11 25°; N13-C14-C15-N16 -169°  0.034
4          C1-C2-O3-C4 80°; C2-O3-C4-N5 2°; C6-C7-N8-N9 179°; N8-N9-C10-N11 147°; N13-C14-C15-N16 162°   0.056

**CO[C@@H]1C[C@@H]1Br**

conformer  shape             energy above the lowest (eV)
1          C1-O2-C3-C4 157°  0.000
2          C1-O2-C3-C4 -81°  0.053

13
CO[C@@H]1C[C@@H]1Br conformer 1, 0.000 eV
C -1.7602 0.4369 0.7499
O -0.6454 0.9623 0.0478
C 0.5010 0.2370 0.3046
C 1.5761 0.3187 -0.7266
C 0.8316 -0.9718 -0.5318
Br -0.3804 -1.5510 -1.8806
H -1.9489 -0.5988 0.4638
H -2.6157 1.0494 0.4836
H -1.5972 0.4908 1.8296
H 0.7806 0.1813 1.3530
H 2.6090 0.3649 -0.4170
H 1.3175 0.8874 -1.6071
H 1.3320 -1.8069 -0.0691

13
CO[C@@H]1C[C@@H]1Br conformer 2, 0.053 eV
C -1.0013 -1.3637 1.0005
O -0.8440 0.0259 0.7883
C -0.3084 0.2899 -0.4572
C 1.1847 0.1756 -0.6422
C 0.5167 1.5206 -0.6105
Br 0.7919 2.6737 0.8763
H -1.6838 -1.7985 0.2658
H -0.0398 -1.8788 0.9394
H -1.4174 -1.4866 1.9952
H -0.9509 0.0285 -1.2930
H 1.7395 -0.0942 0.2441
H 1.5874 -0.1743 -1.5809
H 0.4253 2.0819 -1.5258

**CO[C@@H]1C[C@H]1Br**

conformer  shape             energy above the lowest (eV)
1          C1-O2-C3-C4 154°  0.000
2          C1-O2-C3-C4 -82°  0.027

13
CO[C@@H]1C[C@H]1Br conformer 1, 0.000 eV
C 0.7245 -0.5505 1.7675
O 1.1180 -0.0435 0.5046
C 0.1707 -0.3184 -0.4678
C 0.1226 0.6163 -1.6301
C -0.9788 0.6286 -0.6083
Br -2.7019 -0.0400 -1.0798
H -0.2199 -0.1059 2.0895
H 1.5086 -0.2917 2.4719
H 0.6102 -1.6366 1.7335
H -0.0275 -1.3706 -0.6458
H 0.8032 1.4541 -1.6109
H -0.0941 0.1988 -2.6009
H -1.0357 1.4593 0.0765

13
CO[C@@H]1C[C@H]1Br conformer 2, 0.027 eV
C -1.6800 0.5764 0.9341
O -1.1463 0.1979 -0.3210
C 0.0278 -0.5250 -0.1766
C 1.3199 0.2241 0.0401
C 0.9962 -0.3967 -1.2889
Br 1.9667 -1.9304 -1.8707
H -0.9631 1.1777 1.4983
H -1.9492 -0.3021 1.5256
H -2.5711 1.1634 0.7352
H -0.0749 -1.4946 0.2993
H 2.0816 -0.2432 0.6451
H 1.2654 1.3020 0.0869
H 0.7271 0.2504 -2.1074